Heats of reaction (computed, gas phase, 298.15 K, ±3 kJ/mol)

| reaction | reaction enthalpy (kJ/mol) | ΔG (kJ/mol) |
| --- | --- | --- |
| CS(=O)(=O)C1CCC(=O)C([N+](=O)[O-])C1 + 3 hydrogen ([H][H]) -> CS(=O)(=O)C1CCC(=O)C(N)C1 + 2 water (O) | -454 | -442 |
| CS(=O)(=O)C1CCC(=O)C([N+](=O)[O-])C1 + methylamine (CN) -> CN=C1CCC(S(C)(=O)=O)CC1[N+](=O)[O-] + water (O) | -17 | -13 |
| CS(=O)(=O)C1CCC(=O)C([N+](=O)[O-])C1 + hydrogen cyanide (C#N) -> CS(=O)(=O)C1CCC(O)(C#N)C([N+](=O)[O-])C1 | -58 | -9 |
| CS(=O)(=O)C1CCC(=O)C([N+](=O)[O-])C1 + chlorine (ClCl) -> CS(=O)(=O)C1CCC(=O)C([N+](=O)[O-])C1Cl + hydrogen chloride (Cl) | -96 | -92 |
| CS(=O)(=O)C1CCC(=O)C([N+](=O)[O-])C1 + hydrogen ([H][H]) -> CS(=O)(=O)C1CCC(O)C([N+](=O)[O-])C1 | -88 | -50 |
| CS(=O)(=O)C1CCC(=O)C([N+](=O)[O-])C1 + water (O) -> CS(=O)(=O)C1CCC(O)(O)C([N+](=O)[O-])C1 | -50 | 2 |
| CS(=O)(=O)C1CCC(=O)C([N+](=O)[O-])C1 + methanol (CO) -> COC1(O)CCC(S(C)(=O)=O)CC1[N+](=O)[O-] | -65 | -7 |
| CS(=O)(=O)C1CCC(=O)C([N+](=O)[O-])C1 + hydroxylamine (NO) -> CS(=O)(=O)C1CCC(=NO)C([N+](=O)[O-])C1 + water (O) | -58 | -51 |
| CS(=O)(=O)C1CCC(=O)CC1 + hydrogen ([H][H]) -> CS(=O)(=O)C1CCC(O)CC1 | -69 | -30 |
| CS(=O)(=O)C1CCC(=O)CC1 + hydroxylamine (NO) -> CS(=O)(=O)C1CCC(=NO)CC1 + water (O) | -49 | -42 |
| CS(=O)(=O)C1CCC(=O)CC1 + chlorine (ClCl) -> CS(=O)(=O)C1CCC(=O)CC1Cl + hydrogen chloride (Cl) | -120 | -116 |
| CS(=O)(=O)C1CCC(=O)CC1 + chlorine (ClCl) -> O=C1CCC(S(=O)(=O)CCl)CC1 + hydrogen chloride (Cl) | -98 | -95 |
| CS(=O)(=O)C1CCC(=O)CC1 + methanol (CO) -> COC1(O)CCC(S(C)(=O)=O)CC1 | -50 | 7 |
| CS(=O)(=O)C1CCC(=O)CC1 + hydrogen cyanide (C#N) -> CS(=O)(=O)C1CCC(O)(C#N)CC1 | -53 | -5 |
| CS(=O)(=O)C1CCC(=O)CC1 + water (O) -> CS(=O)(=O)C1CCC(O)(O)CC1 | -36 | 15 |
| CS(=O)(=O)C1CCC(=O)CC1 + methylamine (CN) -> CN=C1CCC(S(C)(=O)=O)CC1 + water (O) | -4 | 1 |
| CSC1CC(C(C)C)CCC1=O + hydroxylamine (NO) -> CSC1CC(C(C)C)CCC1=NO + water (O) | -47 | -40 |
| CSC1CC(C(C)C)CCC1=O + chlorine (ClCl) -> CSC1CC(C(C)C)CC(Cl)C1=O + hydrogen chloride (Cl) | -112 | -109 |
| CSC1CC(C(C)C)CCC1=O + hydrogen cyanide (C#N) -> CSC1CC(C(C)C)CCC1(O)C#N | -58 | -8 |
| CSC1CC(C(C)C)CCC1=O + hydrogen ([H][H]) -> CSC1CC(C(C)C)CCC1O | -69 | -29 |
| CSC1CC(C(C)C)CCC1=O + methanol (CO) -> COC1(O)CCC(C(C)C)CC1SC | -50 | 10 |
| CSC1CC(C(C)C)CCC1=O + chlorine (ClCl) -> CC(C)C1CCC(=O)C(SCCl)C1 + hydrogen chloride (Cl) | -111 | -106 |
| CSC1CC(C(C)C)CCC1=O + hydrogen peroxide (OO) -> CC(C)C1CCC(=O)C(S(C)=O)C1 + water (O) | -215 | -208 |
| CSC1CC(C(C)C)CCC1=O + methane (C) -> propane (CCC) + CSC1CC(C)CCC1=O | 10 | 3 |
| CSC1CC(C(F)(F)F)CCC1=O + hydroxylamine (NO) -> CSC1CC(C(F)(F)F)CCC1=NO + water (O) | -49 | -42 |
| CSC1CC(C(F)(F)F)CCC1=O + hydrogen peroxide (OO) -> CS(=O)C1CC(C(F)(F)F)CCC1=O + water (O) | -218 | -209 |
| CSC1CC(C(F)(F)F)CCC1=O + chlorine (ClCl) -> CSC1C(=O)CCC(C(F)(F)F)C1Cl + hydrogen chloride (Cl) | -112 | -108 |
| CSC1CC(C(F)(F)F)CCC1=O + water (O) -> CSC1CC(C(F)(F)F)CCC1(O)O | -38 | 14 |
| CSC1CC(C(F)(F)F)CCC1=O + methanol (CO) -> COC1(O)CCC(C(F)(F)F)CC1SC | -52 | 7 |
| CSC1CC(C(F)(F)F)CCC1=O + chlorine (ClCl) -> CSC1CC(C(F)(F)F)CC(Cl)C1=O + hydrogen chloride (Cl) | -111 | -108 |
| CSC1CC(C(F)(F)F)CCC1=O + hydrogen ([H][H]) -> CSC1CC(C(F)(F)F)CCC1O | -71 | -32 |
| CSC1CC(C(F)(F)F)CCC1=O + methylamine (CN) -> CN=C1CCC(C(F)(F)F)CC1SC + water (O) | -5 | 0 |
| CSC1CC(CO)CCC1=O -> CSC1CC(C=O)CCC1=O + hydrogen ([H][H]) | 73 | 36 |
| CSC1CC(CO)CCC1=O + methane (C) -> methanol (CO) + CSC1CC(C)CCC1=O | 21 | 13 |
| CSC1CC(CO)CCC1=O + hydroxylamine (NO) -> CSC1CC(CO)CCC1=NO + water (O) | -46 | -39 |
| CSC1CC(CO)CCC1=O + water (O) -> CSC1CC(CO)CCC1(O)O | -34 | 17 |
| CSC1CC(CO)CCC1=O + methylamine (CN) -> CN=C1CCC(CO)CC1SC + water (O) | -4 | 1 |
| CSC1CC(CO)CCC1=O + hydrogen cyanide (C#N) -> CSC1CC(CO)CCC1(O)C#N | -57 | -6 |
| CSC1CC(CO)CCC1=O + chlorine (ClCl) -> CSC1(Cl)CC(CO)CCC1=O + hydrogen chloride (Cl) | -118 | -114 |
| CSC1CC(CO)CCC1=O + chlorine (ClCl) -> CSC1CC(Cl)(CO)CCC1=O + hydrogen chloride (Cl) | -135 | -128 |
| CSC1CC(Cl)CCC1=O + methylamine (CN) -> CN=C1CCC(Cl)CC1SC + water (O) | -5 | -1 |
| CSC1CC(Cl)CCC1=O + hydrogen peroxide (OO) -> CS(=O)C1CC(Cl)CCC1=O + water (O) | -218 | -210 |
| CSC1CC(Cl)CCC1=O + water (O) -> CSC1CC(O)CCC1=O + hydrogen chloride (Cl) | 22 | 26 |
| CSC1CC(Cl)CCC1=O -> CSC1CC=CCC1=O + hydrogen chloride (Cl) | 63 | 17 |
| CSC1CC(Cl)CCC1=O + methanol (CO) -> COC1(O)CCC(Cl)CC1SC | -54 | 4 |
| CSC1CC(Cl)CCC1=O + hydroxylamine (NO) -> CSC1CC(Cl)CCC1=NO + water (O) | -41 | -34 |
| CSC1CC(Cl)CCC1=O + chlorine (ClCl) -> CSC1CC(Cl)C(Cl)CC1=O + hydrogen chloride (Cl) | -119 | -114 |
| CSC1CC(Cl)CCC1=O + hydrogen ([H][H]) -> CSC1CC(Cl)CCC1O | -72 | -33 |
| CSC1CC(N(C)C)CCC1=O + water (O) -> CSC1CC(N(C)C)CCC1(O)O | -39 | 13 |
| CSC1CC(N(C)C)CCC1=O + methanol (CO) -> COC1(O)CCC(N(C)C)CC1SC | -47 | 10 |
| CSC1CC(N(C)C)CCC1=O + hydrogen ([H][H]) -> CSC1CC(N(C)C)CCC1O | -72 | -32 |
| CSC1CC(N(C)C)CCC1=O + methylamine (CN) -> CN=C1CCC(N(C)C)CC1SC + water (O) | -4 | 1 |
| CSC1CC(N(C)C)CCC1=O + hydroxylamine (NO) -> CSC1CC(N(C)C)CCC1=NO + water (O) | -34 | -26 |
| CSC1CC(N(C)C)CCC1=O + hydrogen cyanide (C#N) -> CSC1CC(N(C)C)CCC1(O)C#N | -60 | -9 |
| CSC1CC(N(C)C)CCC1=O + chlorine (ClCl) -> CSC1CC(N(C)CCl)CCC1=O + hydrogen chloride (Cl) | -145 | -143 |
| CSC1CC(N(C)C)CCC1=O + hydrogen peroxide (OO) -> CN(C)C1CCC(=O)C(S(C)=O)C1 + water (O) | -218 | -208 |
| CSC1CC(N)CCC1=O + chlorine (ClCl) -> CSC1C(=O)CCC(N)C1Cl + hydrogen chloride (Cl) | -121 | -118 |
| CSC1CC(N)CCC1=O + hydrogen peroxide (OO) -> CS(=O)C1CC(N)CCC1=O + water (O) | -212 | -204 |
| CSC1CC(N)CCC1=O + hydrogen cyanide (C#N) -> CSC1CC(N)CCC1(O)C#N | -59 | -8 |
| CSC1CC(N)CCC1=O + hydrogen ([H][H]) -> CSC1CC(N)CCC1O | -68 | -29 |
| CSC1CC(N)CCC1=O + water (O) -> CSC1CC(N)CCC1(O)O | -36 | 16 |
| CSC1CC(N)CCC1=O + hydroxylamine (NO) -> CSC1CC(N)CCC1=NO + water (O) | -46 | -40 |
| CSC1CC(N)CCC1=O + chlorine (ClCl) -> CSC1CC(N)C(Cl)CC1=O + hydrogen chloride (Cl) | -122 | -117 |
| CSC1CC(N)CCC1=O + methanol (CO) -> COC1(O)CCC(N)CC1SC | -45 | 12 |
| CSC1CC(NC(C)=O)CCC1=O + water (O) -> CSC1CC(NC(C)=O)CCC1(O)O | -40 | 11 |
| CSC1CC(NC(C)=O)CCC1=O + methylamine (CN) -> CN=C1CCC(NC(C)=O)CC1SC + water (O) | 0 | 4 |
| CSC1CC(NC(C)=O)CCC1=O + hydrogen ([H][H]) -> CSC1CC(NC(C)=O)CCC1O | -77 | -39 |
| CSC1CC(NC(C)=O)CCC1=O + chlorine (ClCl) -> CSC1(Cl)CC(NC(C)=O)CCC1=O + hydrogen chloride (Cl) | -122 | -119 |
| CSC1CC(NC(C)=O)CCC1=O + methanol (CO) -> COC1(O)CCC(NC(C)=O)CC1SC | -57 | -1 |
| CSC1CC(NC(C)=O)CCC1=O + hydroxylamine (NO) -> CSC1CC(NC(C)=O)CCC1=NO + water (O) | -49 | -40 |
| CSC1CC(NC(C)=O)CCC1=O + chlorine (ClCl) -> CC(=O)NC1CCC(=O)C(SCCl)C1 + hydrogen chloride (Cl) | -115 | -110 |
| CSC1CC(NC(C)=O)CCC1=O + methane (C) -> ethane (CC) + CSC1CC(NC=O)CCC1=O | 42 | 43 |
| CSC1CC(O)CCC1=O -> CSC1CC=CCC1=O + water (O) | 42 | -9 |
| CSC1CC(O)CCC1=O + chlorine (ClCl) -> CSC1(Cl)CC(O)CCC1=O + hydrogen chloride (Cl) | -113 | -110 |
| CSC1CC(O)CCC1=O -> CSC1CC(=O)CCC1=O + hydrogen ([H][H]) | 78 | 38 |
| CSC1CC(O)CCC1=O + hydroxylamine (NO) -> CSC1CC(O)CCC1=NO + water (O) | -49 | -42 |
| CSC1CC(O)CCC1=O + hydrogen cyanide (C#N) -> CSC1CC(O)CCC1(O)C#N | -60 | -12 |
| CSC1CC(O)CCC1=O + hydrogen ([H][H]) -> CSC1CC(O)CCC1O | -72 | -34 |
| CSC1CC(O)CCC1=O -> CSC1C=CCCC1=O + water (O) | 39 | -10 |
| CSC1CC(O)CCC1=O + methanol (CO) -> COC1(O)CCC(O)CC1SC | -50 | 7 |
| CSC1CC(OC(C)=O)CCC1=O + chlorine (ClCl) -> CSC1(Cl)CC(OC(C)=O)CCC1=O + hydrogen chloride (Cl) | -117 | -112 |
| CSC1CC(OC(C)=O)CCC1=O + hydroxylamine (NO) -> CSC1CC(OC(C)=O)CCC1=NO + water (O) | -47 | -38 |
| CSC1CC(OC(C)=O)CCC1=O + chlorine (ClCl) -> CC(=O)OC1CCC(=O)C(SCCl)C1 + hydrogen chloride (Cl) | -112 | -106 |
| CSC1CC(OC(C)=O)CCC1=O + hydrogen cyanide (C#N) -> CSC1CC(OC(C)=O)CCC1(O)C#N | -55 | -5 |
| CSC1CC(OC(C)=O)CCC1=O + water (O) -> acetic acid (CC(=O)O) + CSC1CC(O)CCC1=O | 16 | 12 |
| CSC1CC(OC(C)=O)CCC1=O + methylamine (CN) -> CN=C1CCC(OC(C)=O)CC1SC + water (O) | -5 | 0 |
| CSC1CC(OC(C)=O)CCC1=O + methanol (CO) -> COC1(O)CCC(OC(C)=O)CC1SC | -49 | 9 |
| CSC1CC(OC(C)=O)CCC1=O + methane (C) -> ethane (CC) + CSC1CC(OC=O)CCC1=O | 42 | 41 |
| CSC1CCC(=O)C(C(C)=O)C1 + hydrogen cyanide (C#N) -> CSC1CCC(=O)C(C(C)(O)C#N)C1 | -51 | 1 |
| CSC1CCC(=O)C(C(C)=O)C1 + hydrogen peroxide (OO) -> CC(=O)C1CC(S(C)=O)CCC1=O + water (O) | -218 | -212 |
| CSC1CCC(=O)C(C(C)=O)C1 + hydrogen ([H][H]) -> CSC1CCC(=O)C(C(C)O)C1 | -67 | -27 |
| CSC1CCC(=O)C(C(C)=O)C1 + methane (C) -> acetaldehyde (CC=O) + CSC1CCC(=O)C(C)C1 | 34 | 26 |
| CSC1CCC(=O)C(C(C)=O)C1 + chlorine (ClCl) -> CSC1CC(Cl)C(=O)C(C(C)=O)C1 + hydrogen chloride (Cl) | -115 | -113 |
| CSC1CCC(=O)C(C(C)=O)C1 + water (O) -> CSC1CCC(O)(O)C(C(C)=O)C1 | -43 | 9 |
| CSC1CCC(=O)C(C(C)=O)C1 + methanol (CO) -> COC(C)(O)C1CC(SC)CCC1=O | -41 | 17 |
| CSC1CCC(=O)C(C(C)=O)C1 + methanol (CO) -> COC1(O)CCC(SC)CC1C(C)=O | -57 | 1 |